Reaction enthalpies from bond strengths, computed (isolated molecules, 298.15 K, bond dissociation enthalpies in kJ/mol, from a machine-learned potential, ±1.8 kJ/mol)

CSN1C=CCC1 + [H][H] -> C + SN1C=CCC1; broken C-S in CSN1C=CCC1 228.9, H-H in [H][H] 435.4; formed C-H in C 438.0, S-H in SN1C=CCC1 281.7; ΔH 664.3 - 719.7 = -55.4 kJ/mol